Calculated enthalpies of isomers (isolated molecules, 298.15 K, ±0.2 kcal/mol)

C7H11NO2S

isomer: enthalpy above the lowest of these (kcal/mol)
C=C[C@H](S)C[C@H](C=C)[N+](=O)[O-]: 0.0
C=C[C@H](S)C[C@@H](C=C)[N+](=O)[O-]: 0.0

C7H10F3NO2

C[C@H]1C[C@@H]([N+](=O)[O-])C[C@@H]1C(F)(F)F: 0.0
C[C@H]1C[C@H]([N+](=O)[O-])C[C@@H]1C(F)(F)F: 0.5
C[C@H]1C[C@H]([N+](=O)[O-])C[C@H]1C(F)(F)F: 1.8
C[C@H]1C[C@@H]([N+](=O)[O-])C[C@H]1C(F)(F)F: 2.8

C14H28N2O

NC[C@]1(N)CCC[C@]2(CCO)CCCC[C@H]2C1: 0.0
NC[C@]1(N)CCC[C@]2(CCO)CCCC[C@@H]2C1: 0.8
NC[C@]1(N)CCC[C@@]2(CCO)CCCC[C@@H]2C1: 0.8
NC[C@]1(N)CCC[C@@]2(CCO)CCCC[C@H]2C1: 4.1